Computed tautomers (gas phase, 298.15 K, machine-learned potential, ±0.013 eV)

| tautomer A | tautomer B | ΔH (A to B) (eV) | ΔG (A to B) (eV) | B at equilibrium (%) |
| --- | --- | --- | --- | --- |
| O=CC(Cl)CCCl | OC=C(Cl)CCCl | 0.201 | 0.213 | <1 |
| O=CC(Cl)CO | OC=C(Cl)CO | 0.358 | 0.333 | <1 |
| O=CC([SiH3])CBr | OC=C([SiH3])CBr | 0.191 | 0.205 | <1 |